Calculated positions (Å), relaxed molecules. Atoms in the order of the SMILES, hydrogens last

C=NOC(=O)CC(F)F

atom x y z
C1 -3.078 1.176 0.471
N2 -1.867 1.471 0.224
O3 -1.149 0.266 0.004
C4 0.189 0.484 -0.149
O5 0.741 1.536 -0.040
C6 0.858 -0.817 -0.513
C7 2.275 -0.849 -0.006
F8 2.906 -1.939 -0.512
F9 2.271 -0.981 1.346
H10 -3.736 2.015 0.644
H11 -3.445 0.157 0.510
H12 0.875 -0.888 -1.601
H13 0.310 -1.669 -0.121
H14 2.850 0.038 -0.257

CO/C=C\C=C/NC(C)=O

atom x y z
C1 0.156 1.859 2.142
O2 -0.310 0.878 1.225
C3 -1.659 0.911 1.022
C4 -2.348 -0.076 0.436
C5 -1.896 -1.353 -0.103
C6 -0.731 -1.661 -0.698
N7 0.331 -0.795 -0.899
C8 1.426 -1.153 -1.644
C9 2.548 -0.146 -1.637
O10 1.496 -2.204 -2.251
H11 -0.116 2.860 1.806
H12 -0.259 1.680 3.133
H13 1.236 1.768 2.177
H14 -2.155 1.812 1.363
H15 -3.413 0.107 0.380
H16 -2.628 -2.150 -0.082
H17 -0.560 -2.647 -1.106
H18 0.365 0.052 -0.352
H19 2.223 0.842 -1.314
H20 2.969 -0.086 -2.637
H21 3.327 -0.499 -0.963

C[C@@H](C=O)[C@@H]1CO1

atom x y z
C1 1.228 -1.271 0.094
C2 0.289 -0.168 -0.396
C3 -0.617 -0.714 -1.469
O4 -1.823 -0.698 -1.422
C5 -0.494 0.430 0.735
C6 -0.782 1.858 0.794
O7 0.258 1.287 1.599
H8 1.918 -0.866 0.830
H9 0.662 -2.078 0.559
H10 1.808 -1.691 -0.728
H11 0.893 0.620 -0.859
H12 -0.096 -1.168 -2.333
H13 -1.164 -0.246 1.253
H14 -0.435 2.498 -0.007
H15 -1.644 2.208 1.345